## Bond lengths and angles (calculated, isolated molecules, atoms numbered as in the SMILES, hydrogens last)

### O[C@H](CCl)[C@@H](O)F

bond: length (Å)
O1-C2: 1.418
C2-C3: 1.516
C3-Cl4: 1.782
C2-C5: 1.520
C5-O6: 1.366
C5-F7: 1.400
O1-H8: 0.963
C2-H9: 1.089
C3-H10: 1.086
C3-H11: 1.085
C5-H12: 1.085
O6-H13: 0.964

angle: value (degrees)
O1-C2-C3: 110.1
O1-C2-C5: 108.4
C3-C2-C5: 113.5
C2-C3-Cl4: 110.6
C2-C5-O6: 111.9
C2-C5-F7: 105.9
O6-C5-F7: 109.7

### OC(O)[C@@H](O)Cc1ccc(C(F)(F)F)cc1

bond: length (Å)
O1-C2: 1.396
C2-O3: 1.412
C2-C4: 1.522
C4-O5: 1.420
C4-C6: 1.520
C6-C7: 1.503
C7:C8: 1.396
C8:C9: 1.387
C9:C10: 1.391
C10-C11: 1.499
C11-F12: 1.342
C11-F13: 1.337
C11-F14: 1.339
C10:C15: 1.389
C15:C16: 1.390
C16:C7: 1.394
O1-H17: 0.965
C2-H18: 1.090
O3-H19: 0.960
C4-H20: 1.094
O5-H21: 0.962
C6-H22: 1.090
C6-H23: 1.089
C8-H24: 1.082
C9-H25: 1.081
C15-H26: 1.080
C16-H27: 1.082

angle: value (degrees)
O1-C2-O3: 111.5
O1-C2-C4: 111.8
O3-C2-C4: 104.9
C2-C4-O5: 108.3
C2-C4-C6: 113.0
O5-C4-C6: 106.9
C4-C6-C7: 112.5
C6-C7-C8: 120.4
C6-C7-C16: 120.9
C8-C7-C16: 118.7
C7-C8-C9: 120.9
C8-C9-C10: 119.6
C9-C10-C11: 119.3
C9-C10-C15: 120.3

### OC(O)[C@@H](O)Cc1ccccc1

bond: length (Å)
O1-C2: 1.414
C2-O3: 1.396
C2-C4: 1.522
C4-O5: 1.421
C4-C6: 1.519
C6-C7: 1.504
C7:C8: 1.395
C8:C9: 1.390
C9:C10: 1.391
C10:C11: 1.390
C11:C12: 1.391
C12:C7: 1.394
O1-H13: 0.960
C2-H14: 1.090
O3-H15: 0.965
C4-H16: 1.094
O5-H17: 0.962
C6-H18: 1.090
C6-H19: 1.090
C8-H20: 1.083
C9-H21: 1.081
C10-H22: 1.081
C11-H23: 1.081
C12-H24: 1.082

angle: value (degrees)
O1-C2-O3: 111.3
O1-C2-C4: 105.0
O3-C2-C4: 111.7
C2-C4-O5: 108.1
C2-C4-C6: 113.0
O5-C4-C6: 107.2
C4-C6-C7: 112.5
C6-C7-C8: 120.4
C6-C7-C12: 120.9
C8-C7-C12: 118.7
C7-C8-C9: 120.8
C8-C9-C10: 120.1
C9-C10-C11: 119.6
C10-C11-C12: 120.1

### O[C@H](COC(F)(F)F)[C@@H](O)S

bond: length (Å)
O1-C2: 1.411
C2-C3: 1.512
C3-O4: 1.438
O4-C5: 1.336
C5-F6: 1.336
C5-F7: 1.319
C5-F8: 1.341
C2-C9: 1.525
C9-O10: 1.415
C9-S11: 1.810
O1-H12: 0.962
C2-H13: 1.094
C3-H14: 1.086
C3-H15: 1.087
C9-H16: 1.091
O10-H17: 0.960
S11-H18: 1.339

angle: value (degrees)
O1-C2-C3: 105.8
O1-C2-C9: 110.9
C3-C2-C9: 113.9
C2-C3-O4: 109.6
C3-O4-C5: 115.4
O4-C5-F6: 112.6
O4-C5-F7: 108.4
O4-C5-F8: 112.6
F6-C5-F7: 108.4
F6-C5-F8: 106.4
F7-C5-F8: 108.4
C2-C9-O10: 104.3
C2-C9-S11: 114.3
O10-C9-S11: 112.6

### O[C@@H](S)[C@@H](O)COc1ccccc1

bond: length (Å)
O1-C2: 1.418
C2-S3: 1.808
C2-C4: 1.523
C4-O5: 1.411
C4-C6: 1.520
C6-O7: 1.415
O7-C8: 1.363
C8:C9: 1.391
C9:C10: 1.395
C10:C11: 1.386
C11:C12: 1.394
C12:C13: 1.384
C13:C8: 1.395
O1-H14: 0.960
C2-H15: 1.091
S3-H16: 1.339
C4-H17: 1.088
O5-H18: 0.964
C6-H19: 1.092
C6-H20: 1.093
C9-H21: 1.079
C10-H22: 1.081
C11-H23: 1.080
C12-H24: 1.081
C13-H25: 1.080

angle: value (degrees)
O1-C2-S3: 112.7
O1-C2-C4: 105.6
S3-C2-C4: 112.6
C2-C4-O5: 110.5
C2-C4-C6: 111.2
O5-C4-C6: 109.5
C4-C6-O7: 107.0
C6-O7-C8: 117.5
O7-C8-C9: 124.2
O7-C8-C13: 115.6
C9-C8-C13: 120.2
C8-C9-C10: 119.2
C9-C10-C11: 121.0
C10-C11-C12: 119.3

### O[C@H](COc1ccccc1)[C@@H](O)S

bond: length (Å)
O1-C2: 1.419
C2-C3: 1.510
C3-O4: 1.420
O4-C5: 1.366
C5:C6: 1.391
C6:C7: 1.395
C7:C8: 1.386
C8:C9: 1.394
C9:C10: 1.385
C2-C11: 1.522
C11-O12: 1.400
C11-S13: 1.825
C10:C5: 1.395
O1-H14: 0.961
C2-H15: 1.095
C3-H16: 1.090
C3-H17: 1.094
C6-H18: 1.079
C7-H19: 1.081
C8-H20: 1.080
C9-H21: 1.081
C10-H22: 1.081
C11-H23: 1.089
O12-H24: 0.963
S13-H25: 1.339

angle: value (degrees)
O1-C2-C3: 110.9
O1-C2-C11: 106.5
C3-C2-C11: 114.4
C2-C3-O4: 105.1
C3-O4-C5: 117.4
O4-C5-C6: 124.0
O4-C5-C10: 115.6
C6-C5-C10: 120.3
C5-C6-C7: 119.2
C6-C7-C8: 121.0
C7-C8-C9: 119.3
C8-C9-C10: 120.5
C9-C10-C5: 119.8
C2-C11-O12: 109.7